Computed acidities (gas phase, 298.15 K, from a machine-learned potential, ±1.9 kJ/mol):

**C#CCCCCC=O**

ion formed: atom; deprotonation enthalpy (kJ/mol)
- C#CCCC[CH-]C=O: C; 1508.8
- [C-]#CCCCCC=O: C; 1567.3

**N#CC1CC(Cl)CCC1=O**

- N#C[C-]1CC(Cl)CCC1=O: C; 1395.6
- N#CC1CC(Cl)C[CH-]C1=O: C; 1454.0

**OCC1CCCCC1**

- [O-]CC1CCCCC1: O; 1568.9